Calculated deprotonation enthalpies (isolated molecules, 298.15 K, ±2 kJ/mol):

**CC(=O)NCF**

ion formed: atom | deprotonation enthalpy (kJ/mol)
CC(=O)[N-]CF: N | 1479
[CH2-]C(=O)NCF: C | 1543

**CC(=O)NCN(C)C**

CC(=O)[N-]CN(C)C: N | 1498
[CH2-]C(=O)NCN(C)C: C | 1568

**CC(=O)NCNC(=O)CBr**

CC(=O)NC[N-]C(=O)CBr: N | 1437
CC(=O)[N-]CNC(=O)CBr: N | 1456
CC(=O)NCNC(=O)[CH-]Br: C | 1494
[CH2-]C(=O)NCNC(=O)CBr: C | 1529

**CC(=O)NCNC(=O)CC#N**

CC(=O)NCNC(=O)[CH-]C#N: C | 1410
CC(=O)NC[N-]C(=O)CC#N: N | 1418
CC(=O)[N-]CNC(=O)CC#N: N | 1441
[CH2-]C(=O)NCNC(=O)CC#N: C | 1512

**CC(=O)NCNC(=O)CC(F)(F)F**

CC(=O)NC[N-]C(=O)CC(F)(F)F: N | 1430
CC(=O)[N-]CNC(=O)CC(F)(F)F: N | 1447
CC(=O)NCNC(=O)[CH-]C(F)(F)F: C | 1460
[CH2-]C(=O)NCNC(=O)CC(F)(F)F: C | 1520

**CC(=O)NCNC(=O)CCc1ccccc1**

CC(=O)NC[N-]C(=O)CCc1ccccc1: N | 1461
CC(=O)[N-]CNC(=O)CCc1ccccc1: N | 1465
CC(=O)NCNC(=O)[CH-]Cc1ccccc1: C | 1519
[CH2-]C(=O)NCNC(=O)CCc1ccccc1: C | 1542